Deprotonation enthalpies, computed (isolated molecules, 298.15 K, from a machine-learned potential, ±2 kJ/mol):

CN(CS(C)(=O)=O)C(=O)CO:

ion formed: atom; deprotonation enthalpy (kJ/mol)
CN([CH-]S(C)(=O)=O)C(=O)CO: C; 1469.0
CN(CS(C)(=O)=O)C(=O)C[O-]: O; 1470.9
[CH2-]S(=O)(=O)CN(C)C(=O)CO: C; 1484.0
CN(CS(C)(=O)=O)C(=O)[CH-]O: C; 1493.0

CN(CS(C)(=O)=O)C(=O)C[N+](=O)[O-]:

CN(CS(C)(=O)=O)C(=O)[CH-][N+](=O)[O-]: C; 1373.0
CN([CH-]S(C)(=O)=O)C(=O)C[N+](=O)[O-]: C; 1439.7
[CH2-]S(=O)(=O)CN(C)C(=O)C[N+](=O)[O-]: C; 1464.8

CN(CS(C)(=O)=O)C(=O)Cc1ccccc1:

CN(CS(C)(=O)=O)C(=O)[CH-]c1ccccc1: C; 1439.1
CN([CH-]S(C)(=O)=O)C(=O)Cc1ccccc1: C; 1483.9
[CH2-]S(=O)(=O)CN(C)C(=O)Cc1ccccc1: C; 1497.7

CN(CS)C(=O)CC#N:

CN(C[S-])C(=O)CC#N: S; 1393.5
CN(CS)C(=O)[CH-]C#N: C; 1420.8

CN(CS)C(=O)CC(F)(F)F:

CN(C[S-])C(=O)CC(F)(F)F: S; 1403.2
CN(CS)C(=O)[CH-]C(F)(F)F: C; 1460.8

CN(CS)C(=O)CCN:

CN(C[S-])C(=O)CCN: S; 1427.0
CN(CS)C(=O)[CH-]CN: C; 1521.0
CN(CS)C(=O)CC[NH-]: N; 1604.2

CN(CS)C(=O)CF:

CN(C[S-])C(=O)CF: S; 1418.6
CN(CS)C(=O)[CH-]F: C; 1532.6

CN(CS)C(=O)Cc1ccccc1:

CN(C[S-])C(=O)Cc1ccccc1: S; 1424.2
CN(CS)C(=O)[CH-]c1ccccc1: C; 1470.0